Deprotonation enthalpy by substituent, calculated (gas phase, 298.15 K, from a machine-learned potential, ±0.02 eV)

substituent      molecule                       product                            deprotonation enthalpy (eV)
formyl           NC(=O)C(N)C(=O)OCC=O           NC(=O)C(N)C(=O)O[CH-]C=O           14.707
acetyl           CC(=O)COC(=O)C(N)C(N)=O        CC(=O)[CH-]OC(=O)C(N)C(N)=O        14.868
nitro            NC(=O)C(N)C(=O)OC[N+](=O)[O-]  NC(=O)C(N)C(=O)O[CH-][N+](=O)[O-]  14.996
methoxycarbonyl  COC(=O)COC(=O)C(N)C(N)=O       COC(=O)[CH-]OC(=O)C(N)C(N)=O       15.189
methylsulfonyl   CS(=O)(=O)COC(=O)C(N)C(N)=O    CS(=O)(=O)[CH-]OC(=O)C(N)C(N)=O    15.221
carbamoyl        NC(=O)COC(=O)C(N)C(N)=O        NC(=O)[CH-]OC(=O)C(N)C(N)=O        15.489
carboxy          NC(=O)C(N)C(=O)OCC(=O)O        NC(=O)C(N)C(=O)O[CH-]C(=O)O        15.585
cyano            N#CCOC(=O)C(N)C(N)=O           N#C[CH-]OC(=O)C(N)C(N)=O           15.710